Computed reaction enthalpies from bond strengths (gas phase, 298.15 K, bond dissociation enthalpies in kcal/mol, machine-learned potential, ±0.5 kcal/mol)

CCC(O)(O)CCC(=O)O + hydrogen fluoride (F) → CCC(O)(O)CCC(=O)F + water (O); broken C-O in CCC(O)(O)CCC(=O)O 111.0, F-H in hydrogen fluoride (F) 136.3; formed C-F in CCC(O)(O)CCC(=O)F 122.6, O-H in water (O) 118.6; ΔH 247.3 - 241.2 = 6.1 kcal/mol